Geometry and vibrations of CC(=O)CCC(=O)Br, C5H7BrO2 (computed, gas phase, Å, at the energy minimum)

15
C5H7BrO2
H 0.9090 1.1229 0.2201
H 0.6641 0.7109 -2.3040
O 1.8294 -1.3357 -0.3561
H 0.2226 0.1712 2.6013
H -0.9493 1.4324 2.2486
H -0.6580 -0.3883 -1.9497
C -0.0166 0.7740 -0.2384
H -1.5101 -0.1889 2.7510
C -0.7670 0.3602 2.1820
C 0.2518 0.0490 -1.5422
C 1.2383 -1.0673 -1.3441
Br 1.5223 -2.1005 -2.9856
O -1.3378 -1.1027 0.3899
C -0.7693 -0.0970 0.7506
H -0.6293 1.6598 -0.4236

Harmonic vibrations (cm^-1): 31, 49, 83, 131, 205, 246, 281, 368, 421, 453, 473, 600, 687, 765, 866, 938, 948, 999, 1038, 1088, 1193, 1217, 1254, 1369, 1387, 1408, 1441, 1457, 1474, 1486, 1781, 1852, 3042, 3049, 3075, 3099, 3114, 3128, 3166
Zero-point energy: 297.0 kJ/mol
Entropy at 298.15 K (vibrations below 60 cm^-1 counted as 60): 409.2 J/(mol K)
Rotational constants (GHz): 3.987, 0.564, 0.563